Conformers, calculated (gas phase, atoms numbered as in the SMILES, hydrogens last, machine-learned potential, ±0.1 kcal/mol):

**CO[C@H]1C[C@H](Cc2ccccc2)CO1**

| conformer | shape | relative energy (kcal/mol) |
| --- | --- | --- |
| 1 | C1-O2-C3-C4 178°; C4-C5-C6-C7 -180°; C5-C6-C7-C8 104° | 0.00 |
| 2 | C1-O2-C3-C4 -179°; C4-C5-C6-C7 65°; C5-C6-C7-C8 -103° | 0.19 |
| 3 | C1-O2-C3-C4 177°; C4-C5-C6-C7 65°; C5-C6-C7-C8 72° | 0.29 |
| 4 | C1-O2-C3-C4 176°; C4-C5-C6-C7 -49°; C5-C6-C7-C8 -86° | 1.82 |
| 5 | C1-O2-C3-C4 -58°; C4-C5-C6-C7 66°; C5-C6-C7-C8 -99° | 3.17 |

**CO[C@H]1C[C@H](Cl)CO1**

| conformer | shape | relative energy (kcal/mol) |
| --- | --- | --- |
| 1 | C1-O2-C3-C4 178° | 0.00 |
| 2 | C1-O2-C3-C4 -180° | 0.15 |
| 3 | C1-O2-C3-C4 -59° | 3.29 |
| 4 | C1-O2-C3-C4 86° | 3.57 |
| 5 | C1-O2-C3-C4 -71° | 3.60 |

**CO[C@H]1C[C@@H](Cl)CO1**

| conformer | shape | relative energy (kcal/mol) |
| --- | --- | --- |
| 1 | C1-O2-C3-C4 178° | 0.00 |
| 2 | C1-O2-C3-C4 -69° | 3.21 |
| 3 | C1-O2-C3-C4 -62° | 3.54 |
| 4 | C1-O2-C3-C4 80° | 3.78 |

**CO[C@H]1C[C@H](N)CO1**

| conformer | shape | relative energy (kcal/mol) |
| --- | --- | --- |
| 1 | C1-O2-C3-C4 179°; C4-C5-N6-H16 -61° | 0.00 |
| 2 | C1-O2-C3-C4 179°; C4-C5-N6-H16 -59° | 0.19 |
| 3 | C1-O2-C3-C4 -179°; C4-C5-N6-H16 -49° | 0.48 |
| 4 | C1-O2-C3-C4 -58°; C4-C5-N6-H16 179° | 3.70 |
| 5 | C1-O2-C3-C4 86°; C4-C5-N6-H16 177° | 3.99 |

**CO[C@H]1C[C@@H](N)CO1**

| conformer | shape | relative energy (kcal/mol) |
| --- | --- | --- |
| 1 | C1-O2-C3-C4 180°; C4-C5-N6-H16 54°; hydrogen bond N6-H···O2 2.26 Å | 0.00 |
| 2 | C1-O2-C3-C4 178°; C4-C5-N6-H16 62° | 0.89 |
| 3 | C1-O2-C3-C4 83°; C4-C5-N6-H16 57°; hydrogen bond N6-H···O2 2.25 Å | 2.85 |
| 4 | C1-O2-C3-C4 -69°; C4-C5-N6-H16 -176° | 4.38 |
| 5 | C1-O2-C3-C4 -63°; C4-C5-N6-H16 -58° | 4.77 |

**CO[C@H]1C[C@H](OC(C)=O)CO1**

| conformer | shape | relative energy (kcal/mol) |
| --- | --- | --- |
| 1 | C1-O2-C3-C4 178°; C4-C5-O6-C7 170°; C5-O6-C7-C8 180° | 0.00 |
| 2 | C1-O2-C3-C4 -179°; C4-C5-O6-C7 172°; C5-O6-C7-C8 -178° | 0.09 |
| 3 | C1-O2-C3-C4 179°; C4-C5-O6-C7 77°; C5-O6-C7-C8 -180° | 0.33 |
| 4 | C1-O2-C3-C4 -58°; C4-C5-O6-C7 77°; C5-O6-C7-C8 180° | 4.18 |